Bonds broken and formed, calculated (gas phase, 298.15 K, bond dissociation enthalpies in kJ/mol, from a machine-learned potential, ±2 kJ/mol)

COCCC(C)C + hydrogen peroxide, OO → water, O + COCC(O)C(C)C; broken H-C in COCCC(C)C 418.8, O-O in hydrogen peroxide, OO 209.5; formed H-O in water, O 496.4, C-O in COCC(O)C(C)C 408.5; ΔH 628.3 - 904.9 = -276.6 kJ/mol